Conformers (computed, gas phase, atoms numbered as in the SMILES, hydrogens last, ±0.1 kcal/mol)

**CC(=O)C1(C(=O)N[C@]23CCCC[C@H]2CCN[C@H](C)C3)CC1**

conformer: shape, energy above the lowest (kcal/mol)
1: C1-C2-C4-C5 -170°; C2-C4-C5-O6 177°; C4-C5-N7-C8 -179°; C5-N7-C8-C9 175°; N7 on C8 axial; C19 on C8 equatorial; C14 on C13 axial; hydrogen bond N7-H···O3 1.84 Å, 0.00
2: C1-C2-C4-C5 -1°; C2-C4-C5-O6 67°; C4-C5-N7-C8 -174°; C5-N7-C8-C9 -59°; N7 on C8 axial; C19 on C8 equatorial; C14 on C13 axial, 3.16
3: C1-C2-C4-C5 -21°; C2-C4-C5-O6 112°; C4-C5-N7-C8 180°; C5-N7-C8-C9 -178°; N7 on C8 axial; C19 on C8 equatorial; C14 on C13 axial, 4.10
4: C1-C2-C4-C5 -4°; C2-C4-C5-O6 -57°; C4-C5-N7-C8 171°; C5-N7-C8-C9 -55°; N7 on C8 axial; C19 on C8 equatorial; C14 on C13 axial, 4.76
5: C1-C2-C4-C5 47°; C2-C4-C5-O6 -150°; C4-C5-N7-C8 167°; C5-N7-C8-C9 61°; hydrogen bond N7-H···N16 2.19 Å, 4.81

**CC(=O)C1(C(=O)N[C@]23CCCC[C@H]2CCN[C@@H](C)C3)CC1**

1: C1-C2-C4-C5 -170°; C2-C4-C5-O6 175°; C4-C5-N7-C8 180°; C5-N7-C8-C9 -61°; N7 on C8 equatorial; C19 on C8 axial; C14 on C13 equatorial; hydrogen bond N7-H···O3 1.84 Å, 0.00
2: C1-C2-C4-C5 0°; C2-C4-C5-O6 -71°; C4-C5-N7-C8 168°; C5-N7-C8-C9 60°; N7 on C8 equatorial; C19 on C8 axial; C14 on C13 equatorial; hydrogen bond N7-H···N16 2.20 Å, 2.28
3: C1-C2-C4-C5 -20°; C2-C4-C5-O6 -45°; C4-C5-N7-C8 -179°; C5-N7-C8-C9 -61°; N7 on C8 equatorial; C19 on C8 axial; C14 on C13 equatorial, 3.15
4: C1-C2-C4-C5 9°; C2-C4-C5-O6 -80°; C4-C5-N7-C8 178°; C5-N7-C8-C9 -59°; N7 on C8 equatorial; C19 on C8 axial; C14 on C13 equatorial, 3.49
5: C1-C2-C4-C5 52°; C2-C4-C5-O6 -138°; C4-C5-N7-C8 175°; C5-N7-C8-C9 -53°, 6.87

**CC(=O)C1(C(=O)N[C@]23CCCC[C@@H]2CCN[C@H](C)C3)CC1**

1: C1-C2-C4-C5 -171°; C2-C4-C5-O6 175°; C4-C5-N7-C8 -180°; C5-N7-C8-C9 -63°; N7 on C8 axial; C19 on C8 equatorial; C14 on C13 equatorial; hydrogen bond N7-H···O3 1.84 Å, 0.00
2: C1-C2-C4-C5 -16°; C2-C4-C5-O6 -38°; C4-C5-N7-C8 -178°; C5-N7-C8-C9 -27°; N7 on C8 axial; C19 on C8 equatorial; C14 on C13 equatorial; hydrogen bond N7-H···N16 2.17 Å, 1.83
3: C1-C2-C4-C5 -14°; C2-C4-C5-O6 -38°; C4-C5-N7-C8 168°; C5-N7-C8-C9 -48°; N7 on C8 axial; C19 on C8 equatorial; C14 on C13 equatorial, 4.90
4: C1-C2-C4-C5 3°; C2-C4-C5-O6 64°; C4-C5-N7-C8 -179°; C5-N7-C8-C9 -64°; N7 on C8 axial; C19 on C8 equatorial; C14 on C13 equatorial, 5.49